## Calculated heats of reaction (gas phase, 298.15 K, machine-learned potential, ±0.6 kcal/mol)

{"reaction": "CN(C)C=CCCC(=O)O + Br → CN(C)C(Br)CCCC(=O)O", "type": "addition of hydrogen bromide to the C=C bond", "reaction_enthalpy_kcal_per_mol": -19.9, "gibbs_energy_of_reaction_kcal_per_mol": -8.0, "log10_k": 5.8}
{"reaction": "CN(C)C=CCCC(=O)O + O → CN(C)C(O)CCCC(=O)O", "type": "addition of water to the C=C bond", "reaction_enthalpy_kcal_per_mol": -10.0, "gibbs_energy_of_reaction_kcal_per_mol": 2.5, "log10_k": -1.9}
{"reaction": "CN(C)C=CCCC(=O)O + O → CN(C)CC(O)CCC(=O)O", "type": "addition of water to the C=C bond", "reaction_enthalpy_kcal_per_mol": -8.9, "gibbs_energy_of_reaction_kcal_per_mol": 2.5, "log10_k": -1.8}
{"reaction": "CN(C)C=CCCC(=O)O + CO → COC(=O)CCC=CN(C)C + O", "type": "esterification with methanol", "reaction_enthalpy_kcal_per_mol": -4.9, "gibbs_energy_of_reaction_kcal_per_mol": -3.5, "log10_k": 2.5}
{"reaction": "CN(C)C=CCCCl + C → CC=CN(C)C + CCCl", "type": "exchange of groups with methane", "reaction_enthalpy_kcal_per_mol": 3.4, "gibbs_energy_of_reaction_kcal_per_mol": 1.6, "log10_k": -1.2}
{"reaction": "CN(C)C=CCCCl + ClCl → CN(C=CCCCl)CCl + Cl", "type": "chlorination of a saturated carbon", "reaction_enthalpy_kcal_per_mol": -33.2, "gibbs_energy_of_reaction_kcal_per_mol": -32.3, "log10_k": 23.7}
{"reaction": "CN(C)C=CCCCl + BrBr → CN(C)C(Br)C(Br)CCCl", "type": "addition of bromine to the C=C bond", "reaction_enthalpy_kcal_per_mol": -29.4, "gibbs_energy_of_reaction_kcal_per_mol": -17.7, "log10_k": 13.0}
{"reaction": "CN(C)C=CCCCl + O → CN(C)C=CCCO + Cl", "type": "exchange of chlorine for hydroxyl", "reaction_enthalpy_kcal_per_mol": 5.2, "gibbs_energy_of_reaction_kcal_per_mol": 6.2, "log10_k": -4.5}
{"reaction": "CN(C)C=CCS + C → CC=CN(C)C + CS", "type": "exchange of groups with methane", "reaction_enthalpy_kcal_per_mol": 4.4, "gibbs_energy_of_reaction_kcal_per_mol": 2.6, "log10_k": -1.9}
{"reaction": "CN(C)C=CCS + C → C=CN(C)C + CCS", "type": "exchange of groups with methane", "reaction_enthalpy_kcal_per_mol": 4.4, "gibbs_energy_of_reaction_kcal_per_mol": 2.7, "log10_k": -1.9}
{"reaction": "CN(C)C=CCS + ClCl → CN(C=CCS)CCl + Cl", "type": "chlorination of a saturated carbon", "reaction_enthalpy_kcal_per_mol": -33.4, "gibbs_energy_of_reaction_kcal_per_mol": -32.7, "log10_k": 24.0}
{"reaction": "CN(C)C=CCS + Br → CN(C)C(Br)CCS", "type": "addition of hydrogen bromide to the C=C bond", "reaction_enthalpy_kcal_per_mol": -19.3, "gibbs_energy_of_reaction_kcal_per_mol": -8.2, "log10_k": 6.0}
{"reaction": "CN(C)C=CCS(C)(=O)=O + Cl → CN(C)C(Cl)CCS(C)(=O)=O", "type": "addition of hydrogen chloride to the C=C bond", "reaction_enthalpy_kcal_per_mol": -13.9, "gibbs_energy_of_reaction_kcal_per_mol": -2.7, "log10_k": 2.0}
{"reaction": "CN(C)C=CCS(C)(=O)=O + ClCl → CN(C)C=CC(Cl)S(C)(=O)=O + Cl", "type": "chlorination of a saturated carbon", "reaction_enthalpy_kcal_per_mol": -26.1, "gibbs_energy_of_reaction_kcal_per_mol": -25.6, "log10_k": 18.7}
{"reaction": "CN(C)C=CCS(C)(=O)=O + O → CN(C)C(O)CCS(C)(=O)=O", "type": "addition of water to the C=C bond", "reaction_enthalpy_kcal_per_mol": -8.2, "gibbs_energy_of_reaction_kcal_per_mol": 3.5, "log10_k": -2.6}
{"reaction": "CN(C)C=CCS(C)(=O)=O + Br → CN(C)C(Br)CCS(C)(=O)=O", "type": "addition of hydrogen bromide to the C=C bond", "reaction_enthalpy_kcal_per_mol": -17.1, "gibbs_energy_of_reaction_kcal_per_mol": -6.1, "log10_k": 4.5}